Computed electron affinities of radicals (gas phase, 298.15 K, ±0.6 kcal/mol)

radical: anion; electron affinity (kcal/mol)
CN(C)C1CCCC(C([O])=O)N1: CN(C)C1CCCC(C(=O)[O-])N1; 81.6
CN(C)C1CCCC(C(C)(C)C)[N]1: CN(C)C1CCCC(C(C)(C)C)[N-]1; 26.8
CN(C)C1CCCC(C(F)(F)F)[N]1: CN(C)C1CCCC(C(F)(F)F)[N-]1; 36.0
CN(C)C1CCCC(C=O)[N]1: CN(C)C1CCCC(C=O)[N-]1; 35.3
CN(C)C1CCCC(Cc2ccccc2)[N]1: CN(C)C1CCCC(Cc2ccccc2)[N-]1; 31.1